# Bond dissociation enthalpies (calculated, isolated molecules, 298.15 K, from a machine-learned potential, ±0.018 eV)

## OB(O)C=C=CBr

{"bond": "B-O", "radicals_formed": "hydroxyl radical, [OH] + O[B]C=C=CBr", "bond_dissociation_enthalpy_ev": 6.555}
{"bond": "C-B", "radicals_formed": "O[B]O + [CH]=C=CBr", "bond_dissociation_enthalpy_ev": 4.202}
{"bond": "C-Br", "radicals_formed": "[CH]=C=CB(O)O + bromine atom, [Br]", "bond_dissociation_enthalpy_ev": 2.436}
{"bond": "O-H", "radicals_formed": "[O]B(O)C=C=CBr + hydrogen atom, [H]", "bond_dissociation_enthalpy_ev": 5.077}
{"bond": "C-H", "radicals_formed": "OB(O)[C]=C=CBr + hydrogen atom, [H]", "bond_dissociation_enthalpy_ev": 3.657}
{"bond": "C-H", "radicals_formed": "OB(O)C=C=[C]Br + hydrogen atom, [H]", "bond_dissociation_enthalpy_ev": 4.056}

## OB(O)C=C=CC1CC1

{"bond": "B-O", "radicals_formed": "hydroxyl radical, [OH] + O[B]C=C=CC1CC1", "bond_dissociation_enthalpy_ev": 6.532}
{"bond": "C-B", "radicals_formed": "O[B]O + [CH]=C=CC1CC1", "bond_dissociation_enthalpy_ev": 4.167}
{"bond": "C-C", "radicals_formed": "[CH]=C=CB(O)O + [CH]1CC1", "bond_dissociation_enthalpy_ev": 3.834}
{"bond": "O-H", "radicals_formed": "[O]B(O)C=C=CC1CC1 + hydrogen atom, [H]", "bond_dissociation_enthalpy_ev": 5.032}
{"bond": "C-H", "radicals_formed": "OB(O)[C]=C=CC1CC1 + hydrogen atom, [H]", "bond_dissociation_enthalpy_ev": 3.636}
{"bond": "C-H", "radicals_formed": "OB(O)C=C=[C]C1CC1 + hydrogen atom, [H]", "bond_dissociation_enthalpy_ev": 3.731}
{"bond": "C-H", "radicals_formed": "OB(O)C=C=C[C]1CC1 + hydrogen atom, [H]", "bond_dissociation_enthalpy_ev": 4.262}
{"bond": "C-H", "radicals_formed": "OB(O)C=C=CC1[CH]C1 + hydrogen atom, [H]", "bond_dissociation_enthalpy_ev": 4.709}

## [SiH3]C=C=CCl

{"bond": "C-Si", "radicals_formed": "[SiH3] + [CH]=C=CCl", "bond_dissociation_enthalpy_ev": 3.321}
{"bond": "C-Cl", "radicals_formed": "[CH]=C=C[SiH3] + chlorine atom, [Cl]", "bond_dissociation_enthalpy_ev": 3.084}
{"bond": "Si-H", "radicals_formed": "[SiH2]C=C=CCl + hydrogen atom, [H]", "bond_dissociation_enthalpy_ev": 3.921}
{"bond": "C-H", "radicals_formed": "[SiH3][C]=C=CCl + hydrogen atom, [H]", "bond_dissociation_enthalpy_ev": 3.533}
{"bond": "C-H", "radicals_formed": "[SiH3]C=C=[C]Cl + hydrogen atom, [H]", "bond_dissociation_enthalpy_ev": 4.090}

## C=CCC=C=O

{"bond": "C-C", "radicals_formed": "vinyl radical, [CH]=C + [CH2]C=C=O", "bond_dissociation_enthalpy_ev": 3.853}
{"bond": "C-C", "radicals_formed": "allyl radical, [CH2]C=C + [CH]=C=O", "bond_dissociation_enthalpy_ev": 3.349}
{"bond": "C-H", "radicals_formed": "[CH]=CCC=C=O + hydrogen atom, [H]", "bond_dissociation_enthalpy_ev": 4.828}
{"bond": "C-H", "radicals_formed": "C=[C]CC=C=O + hydrogen atom, [H]", "bond_dissociation_enthalpy_ev": 4.688}
{"bond": "C-H", "radicals_formed": "C=C[CH]C=C=O + hydrogen atom, [H]", "bond_dissociation_enthalpy_ev": 3.357}
{"bond": "C-H", "radicals_formed": "C=CC[C]=C=O + hydrogen atom, [H]", "bond_dissociation_enthalpy_ev": 4.398}

## CC#CC=C=O

{"bond": "C-C", "radicals_formed": "methyl radical, [CH3] + [C]#CC=C=O", "bond_dissociation_enthalpy_ev": 5.048}
{"bond": "C-C", "radicals_formed": "[C]#CC + [CH]=C=O", "bond_dissociation_enthalpy_ev": 5.553}
{"bond": "C-H", "radicals_formed": "[CH2]C#CC=C=O + hydrogen atom, [H]", "bond_dissociation_enthalpy_ev": 3.832}
{"bond": "C-H", "radicals_formed": "CC#C[C]=C=O + hydrogen atom, [H]", "bond_dissociation_enthalpy_ev": 3.984}